# Reaction thermochemistry, calculated (isolated molecules, 298.15 K, machine-learned potential, ±0.03 eV)

reaction: type; heat of reaction (eV); Gibbs energy of reaction (eV); log10 K
O=P(O)(O)OC=Cc1ccc(F)cc1 + hydrogen bromide (Br) ⇌ O=P(O)(O)OCC(Br)c1ccc(F)cc1: addition of hydrogen bromide to the C=C bond; -0.625; -0.144; 2.4
O=P(O)(O)OC=Cc1ccc(F)cc1 + nitric acid (O[N+](=O)[O-]) ⇌ O=[N+]([O-])c1cc(F)ccc1C=COP(=O)(O)O + water (O): nitration of the aromatic ring with nitric acid; -1.225; -1.084; 18.3
O=P(O)(O)OC=Cc1ccc(F)cc1 + chlorine (ClCl) ⇌ O=P(O)(O)OC=Cc1ccc(F)cc1Cl + hydrogen chloride (Cl): chlorination of the aromatic ring; -1.198; -1.178; 19.9
O=P(O)(O)OC=Cc1ccc(F)cc1 + hydrogen chloride (Cl) ⇌ O=P(O)(O)OC(Cl)Cc1ccc(F)cc1: addition of hydrogen chloride to the C=C bond; -0.641; -0.150; 2.5
O=P(O)(O)OC=Cc1ccc(F)cc1 + hydrogen bromide (Br) ⇌ O=P(O)(O)OC(Br)Cc1ccc(F)cc1: addition of hydrogen bromide to the C=C bond; -0.705; -0.208; 3.5
O=P(O)(O)OC=Cc1ccc(F)cc1 + nitric acid (O[N+](=O)[O-]) ⇌ O=[N+]([O-])c1cc(C=COP(=O)(O)O)ccc1F + water (O): nitration of the aromatic ring with nitric acid; -1.009; -0.937; 15.8
O=P(O)(O)OC=Cc1ccc(F)cc1 + water (O) ⇌ phosphoric acid (O=P(O)(O)O) + OC=Cc1ccc(F)cc1: hydrolysis of the phosphate; -0.037; -0.086; 1.5
O=P(O)(O)OC=Cc1ccc(F)cc1 + water (O) ⇌ O=P(O)(O)OC(O)Cc1ccc(F)cc1: addition of water to the C=C bond; -0.681; -0.148; 2.5
O=P(O)(O)OC=Cc1cccs1 + hydrogen bromide (Br) ⇌ O=P(O)(O)OCC(Br)c1cccs1: addition of hydrogen bromide to the C=C bond; -0.531; -0.050; 0.8
O=P(O)(O)OC=Cc1cccs1 + methane (C) ⇌ C=COP(=O)(O)O + 2-methylthiophene (Cc1cccs1): exchange of groups with methane; 0.336; 0.189; -3.2
O=P(O)(O)OC=Cc1cccs1 + hydrogen chloride (Cl) ⇌ O=P(O)(O)OCC(Cl)c1cccs1: addition of hydrogen chloride to the C=C bond; -0.450; 0.045; -0.8
O=P(O)(O)OC=Cc1cccs1 + 1,3-butadiene (C=CC=C) ⇌ O=P(O)(O)OC1CC=CCC1c1cccs1: Diels-Alder reaction with 1,3-butadiene; -1.740; -1.070; 18.1
O=P(O)(O)OC=Cc1cccs1 + hydrogen bromide (Br) ⇌ O=P(O)(O)OC(Br)Cc1cccs1: addition of hydrogen bromide to the C=C bond; -0.613; -0.108; 1.8
O=P(O)(O)OC=Cc1cccs1 + chlorine (ClCl) ⇌ O=P(O)(O)OC=Cc1sccc1Cl + hydrogen chloride (Cl): chlorination of the aromatic ring; -1.159; -1.154; 19.5
O=P(O)(O)OC=Cc1cccs1 + water (O) ⇌ phosphoric acid (O=P(O)(O)O) + OC=Cc1cccs1: hydrolysis of the phosphate; -0.020; -0.066; 1.1
O=P(O)(O)OC=Cc1cccs1 + nitric acid (O[N+](=O)[O-]) ⇌ O=[N+]([O-])c1csc(C=COP(=O)(O)O)c1 + water (O): nitration of the aromatic ring with nitric acid; -1.217; -1.152; 19.5
O=P(O)(O)OC=Cc1ccncc1 + bromine (BrBr) ⇌ O=P(O)(O)OC(Br)C(Br)c1ccncc1: addition of bromine to the C=C bond; -1.056; -0.531; 9.0
O=P(O)(O)OC=Cc1ccncc1 + chlorine (ClCl) ⇌ O=P(O)(O)OC=Cc1ccncc1Cl + hydrogen chloride (Cl): chlorination of the aromatic ring; -1.214; -1.197; 20.2
O=P(O)(O)OC=Cc1ccncc1 + hydrogen chloride (Cl) ⇌ O=P(O)(O)OCC(Cl)c1ccncc1: addition of hydrogen chloride to the C=C bond; -0.536; -0.049; 0.8
O=P(O)(O)OC=Cc1ccncc1 + hydrogen bromide (Br) ⇌ O=P(O)(O)OCC(Br)c1ccncc1: addition of hydrogen bromide to the C=C bond; -0.633; -0.144; 2.4
O=P(O)(O)OC=Cc1ccncc1 + nitric acid (O[N+](=O)[O-]) ⇌ O=[N+]([O-])c1cc(C=COP(=O)(O)O)ccn1 + water (O): nitration of the aromatic ring with nitric acid; -1.256; -1.184; 20.0
O=P(O)(O)OC=Cc1ccncc1 + methane (C) ⇌ C=COP(=O)(O)O + Cc1ccncc1: exchange of groups with methane; 0.241; 0.086; -1.5
O=P(O)(O)OC=Cc1ccncc1 + chlorine (ClCl) ⇌ O=P(O)(O)OC=Cc1ccnc(Cl)c1 + hydrogen chloride (Cl): chlorination of the aromatic ring; -1.325; -1.313; 22.2
O=P(O)(O)OC=Cc1ccncc1 + water (O) ⇌ phosphoric acid (O=P(O)(O)O) + OC=Cc1ccncc1: hydrolysis of the phosphate; -0.053; -0.097; 1.6
O=[N+]([O-])c1ccc(C=COP(=O)(O)O)cc1 + nitric acid (O[N+](=O)[O-]) ⇌ O=[N+]([O-])c1ccc(C=COP(=O)(O)O)c([N+](=O)[O-])c1 + water (O): nitration of the aromatic ring with nitric acid; -1.063; -0.933; 15.8
O=[N+]([O-])c1ccc(C=COP(=O)(O)O)cc1 + water (O) ⇌ O=[N+]([O-])c1ccc(CC(O)OP(=O)(O)O)cc1: addition of water to the C=C bond; -0.791; -0.268; 4.5
O=[N+]([O-])c1ccc(C=COP(=O)(O)O)cc1 + water (O) ⇌ phosphoric acid (O=P(O)(O)O) + O=[N+]([O-])c1ccc(C=CO)cc1: hydrolysis of the phosphate; -0.048; -0.104; 1.8
O=[N+]([O-])c1ccc(C=COP(=O)(O)O)cc1 + bromine (BrBr) ⇌ O=[N+]([O-])c1ccc(C(Br)C(Br)OP(=O)(O)O)cc1: addition of bromine to the C=C bond; -1.040; -0.511; 8.6
O=[N+]([O-])c1ccc(C=COP(=O)(O)O)cc1 + hydrogen bromide (Br) ⇌ O=[N+]([O-])c1ccc(CC(Br)OP(=O)(O)O)cc1: addition of hydrogen bromide to the C=C bond; -0.680; -0.177; 3.0
O=[N+]([O-])c1ccc(C=COP(=O)(O)O)cc1 + methane (C) ⇌ C=COP(=O)(O)O + Cc1ccc([N+](=O)[O-])cc1: exchange of groups with methane; 0.251; 0.085; -1.4
O=[N+]([O-])c1ccc(C=COP(=O)(O)O)cc1 + water (O) ⇌ O=[N+]([O-])c1ccc(C(O)COP(=O)(O)O)cc1: addition of water to the C=C bond; -0.484; 0.043; -0.7
O=[N+]([O-])c1ccc(C=COP(=O)(O)O)cc1 + chlorine (ClCl) ⇌ O=[N+]([O-])c1ccc(C=COP(=O)(O)O)c(Cl)c1 + hydrogen chloride (Cl): chlorination of the aromatic ring; -1.187; -1.151; 19.5